Calculated electron affinities of radicals (gas phase, 298.15 K, machine-learned potential, ±2 kJ/mol)

radical: anion; electron affinity (kJ/mol)
[CH2]C(=O)NCNc1cccc(C=O)c1: [CH2-]C(=O)NCNc1cccc(C=O)c1; 193
CC(=O)NC[N]c1cccc(C=O)c1: CC(=O)NC[N-]c1cccc(C=O)c1; 231
CC(=O)[N]CNc1cccc(C=O)c1: CC(=O)[N-]CNc1cccc(C=O)c1; 314